Torsional energies (computed, gas phase, the rest relaxed at each angle, atoms numbered as in the SMILES, hydrogens last, ±0.4 kJ/mol):

**N#CCc1ccc(N)cc1**

| C2-C3-C4-C5 angle (degrees) | torsional energy (kJ/mol) |
| --- | --- |
| -150 | 0.2 |
| -120 | 1.1 |
| -90 | 1.5 |
| -60 | 1.1 |
| -30 | 0.1 |
| 0 | 0.0 |
| 30 | 0.1 |
| 60 | 1.1 |
| 90 | 1.5 |
| 120 | 1.1 |
| 150 | 0.2 |
| 180 | 0.0 |

**CCc1cc[nH]c(=O)c1**

| C1-C2-C3-C4 angle (degrees) | torsional energy (kJ/mol) |
| --- | --- |
| -150 | 3.5 |
| -120 | 4.4 |
| -90 | 1.2 |
| -60 | 0.5 |
| -30 | 5.2 |
| 0 | 7.5 |
| 30 | 5.2 |
| 60 | 0.5 |
| 90 | 1.2 |
| 120 | 4.4 |
| 150 | 3.5 |
| 180 | 0.5 |

**SC(Cl)Cl**

| H5-S1-C2-Cl3 angle (degrees) | torsional energy (kJ/mol) |
| --- | --- |
| -150 | 5.4 |
| -120 | 8.4 |
| -90 | 3.2 |
| -60 | 0.0 |
| -30 | 4.2 |
| 0 | 8.6 |
| 30 | 4.2 |
| 60 | 0.0 |
| 90 | 3.2 |
| 120 | 8.4 |
| 150 | 5.4 |
| 180 | 1.4 |

**CC(=O)NC1CC1**

| C2-N4-C5-C6 angle (degrees) | torsional energy (kJ/mol) |
| --- | --- |
| -150 | 0.0 |
| -120 | 2.2 |
| -90 | 0.6 |
| -60 | 0.8 |
| -30 | 7.2 |
| 0 | 13.6 |
| 30 | 7.2 |
| 60 | 0.8 |
| 90 | 0.6 |
| 120 | 2.2 |
| 150 | 0.0 |
| 180 | 3.0 |